## Proton affinities, computed (isolated molecules, 298.15 K, from a machine-learned potential, ±0.5 kcal/mol)

### COC1CCCC(CO)C1

ion formed,atom,proton affinity (kcal/mol)
C[OH+]C1CCCC(CO)C1,O,217.7

### N#CC(N)C(=O)OCO

ion formed,atom,proton affinity (kcal/mol)
N#CC([NH3+])C(=O)OCO,N,201.2
N#CC(N)C(=[OH+])OCO,O,194.7
[NH+]#CC(N)C(=O)OCO,N,188.7

### C#CCC(N)CCl

ion formed,atom,proton affinity (kcal/mol)
C#CCC([NH3+])CCl,N,218.1

### OCCc1nn[nH]n1

ion formed,atom,proton affinity (kcal/mol)
OCCc1n[nH]n[nH+]1,N,213.0
OCCc1nn[nH][nH+]1,N,199.2
OCCc1n[nH][nH+]n1,N,190.7